Conformers (calculated, gas phase, atoms numbered as in the SMILES, hydrogens last, from a machine-learned potential, ±0.4 kJ/mol)

C[C@H]1C[C@](Cl)(C(=O)O)C[C@H]1O

conformer: shape | ΔE (kJ/mol)
1: C3-C4-C6-O7 -127°; C4-C6-O8-H18 178°; C9-C10-O11-H22 -176° | 0.0
2: C3-C4-C6-O7 1°; C4-C6-O8-H18 179°; C9-C10-O11-H22 38° | 0.9
3: C3-C4-C6-O7 1°; C4-C6-O8-H18 180°; C9-C10-O11-H22 179° | 1.1
4: C3-C4-C6-O7 -110°; C4-C6-O8-H18 -178°; C9-C10-O11-H22 34° | 1.4
5: C3-C4-C6-O7 -120°; C4-C6-O8-H18 179°; C9-C10-O11-H22 -60° | 1.7

C[C@H]1C[C@@](Cl)(C(=O)O)C[C@@H]1O

1: C3-C4-C6-O7 -6°; C4-C6-O8-H18 180°; C9-C10-O11-H22 -59° | 0.0
2: C3-C4-C6-O7 112°; C4-C6-O8-H18 178°; C9-C10-O11-H22 70° | 3.7
3: C3-C4-C6-O7 128°; C4-C6-O8-H18 -179°; C9-C10-O11-H22 -59° | 3.8
4: C3-C4-C6-O7 -3°; C4-C6-O8-H18 180°; C9-C10-O11-H22 172° | 4.8
5: C3-C4-C6-O7 -11°; C4-C6-O8-H18 178°; C9-C10-O11-H22 73° | 5.2

O=S(=O)(CS)NCS

1: O1-S2-C4-S5 -53°; S2-C4-S5-H11 65°; O1-S2-N6-C7 9°; S2-N6-C7-S8 -82°; N6-C7-S8-H15 69° | 0.0
2: O1-S2-C4-S5 -56°; S2-C4-S5-H11 59°; O1-S2-N6-C7 -179°; S2-N6-C7-S8 165°; N6-C7-S8-H15 -64° | 4.8
3: O1-S2-C4-S5 54°; S2-C4-S5-H11 -64°; O1-S2-N6-C7 -9°; S2-N6-C7-S8 -175°; N6-C7-S8-H15 66° | 6.3
4: O1-S2-C4-S5 -66°; S2-C4-S5-H11 64°; O1-S2-N6-C7 144°; S2-N6-C7-S8 -82°; N6-C7-S8-H15 69° | 7.3
5: O1-S2-C4-S5 -171°; S2-C4-S5-H11 -59°; O1-S2-N6-C7 47°; S2-N6-C7-S8 -166°; N6-C7-S8-H15 -85° | 9.9